**Computed proton affinities of CC(=O)NC1CC(CO)CCC1CN (isolated molecules, 298.15 K, machine-learned potential, ±0.03 eV)**

ion formed	atom	proton affinity (eV)
CC(=O)NC1CC(CO)CCC1C[NH3+]	N	10.475